Conformers, calculated (gas phase, atoms numbered as in the SMILES, hydrogens last, ±0.1 kcal/mol):

COC(=O)[C@@H]1CC[C@H](c2ccccc2)C1

conformer: shape, relative energy (kcal/mol)
- 1: C1-O2-C3-O4 -1°; O2-C3-C5-C6 -85°; C7-C8-C9-C10 -63°, 0.00
- 2: C1-O2-C3-O4 1°; O2-C3-C5-C6 -164°; C7-C8-C9-C10 122°, 0.62
- 3: C1-O2-C3-O4 2°; O2-C3-C5-C6 -164°; C7-C8-C9-C10 122°, 0.78
- 4: C1-O2-C3-O4 2°; O2-C3-C5-C6 -164°; C7-C8-C9-C10 121°, 0.88

COC(=O)[C@@H]1CC[C@H](c2ccco2)C1

- 1: C1-O2-C3-O4 1°; O2-C3-C5-C6 -166°; C7-C8-C9-C10 116°, 0.00
- 2: C1-O2-C3-O4 1°; O2-C3-C5-C6 -165°; C7-C8-C9-C10 -2°, 0.05
- 3: C1-O2-C3-O4 1°; O2-C3-C5-C6 -169°; C7-C8-C9-C10 -115°, 0.14
- 4: C1-O2-C3-O4 3°; O2-C3-C5-C6 172°; C7-C8-C9-C10 115°, 0.32
- 5: C1-O2-C3-O4 2°; O2-C3-C5-C6 179°; C7-C8-C9-C10 118°, 0.45

CO[C@@H]1CC[C@@H](Br)C1

- 1: C1-O2-C3-C4 -77°, 0.00
- 2: C1-O2-C3-C4 -79°, 0.01
- 3: C1-O2-C3-C4 -173°, 0.20
- 4: C1-O2-C3-C4 -168°, 0.87
- 5: C1-O2-C3-C4 52°, 2.94

CO[C@@H]1CC[C@H](Br)C1

- 1: C1-O2-C3-C4 -173°, 0.00
- 2: C1-O2-C3-C4 -175°, 0.60
- 3: C1-O2-C3-C4 55°, 2.16
- 4: C1-O2-C3-C4 53°, 2.48

CO[C@@H]1CC[C@@H](C(C)(C)C)C1

- 1: C1-O2-C3-C4 -73°; C5-C6-C7-C8 -63°, 0.00
- 2: C1-O2-C3-C4 -174°; C5-C6-C7-C8 63°, 0.13
- 3: C1-O2-C3-C4 -71°; C5-C6-C7-C8 179°, 0.35
- 4: C1-O2-C3-C4 -70°; C5-C6-C7-C8 -173°, 0.48
- 5: C1-O2-C3-C4 -170°; C5-C6-C7-C8 61°, 0.50

CO[C@@H]1CC[C@H](C(C)(C)C)C1

- 1: C1-O2-C3-C4 -171°; C5-C6-C7-C8 -65°, 0.00
- 2: C1-O2-C3-C4 -77°; C5-C6-C7-C8 178°, 0.22
- 3: C1-O2-C3-C4 -70°; C5-C6-C7-C8 56°, 1.01
- 4: C1-O2-C3-C4 53°; C5-C6-C7-C8 -58°, 2.95
- 5: C1-O2-C3-C4 68°; C5-C6-C7-C8 178°, 3.50